## Tautomeric equilibria, calculated (gas phase, 298.15 K, ±0.014 eV)

| tautomer A | tautomer B | ΔH (A to B) (eV) | ΔG (A to B) (eV) |
| --- | --- | --- | --- |
| CCCC=C(O)O | CCCCC(=O)O | -1.134 | -1.116 |
| CCCC=C(C)O | CCCCC(C)=O | -0.452 | -0.480 |
| C=C(O)CCCC | CCCCC(C)=O | -0.513 | -0.539 |